Conformers of CC[Si@](C)(CNC)O[C@@H](c1cocn1)[C@@H](C)O (computed, isolated molecules, atoms numbered as in the SMILES, hydrogens last, ±0.4 kJ/mol)

{"conformer": "1", "shape": "C1-C2-Si3-C4 -42°; C2-Si3-C5-N6 53°; Si3-C5-N6-C7 176°; C2-Si3-O8-C9 66°; Si3-O8-C9-C10 103°; hydrogen bond O17-H···N14 2.03 Å", "relative_energy_kj_per_mol": 0.0}
{"conformer": "2", "shape": "C1-C2-Si3-C4 -64°; C2-Si3-C5-N6 164°; Si3-C5-N6-C7 -179°; C2-Si3-O8-C9 153°; Si3-O8-C9-C10 81°", "relative_energy_kj_per_mol": 0.8}
{"conformer": "3", "shape": "C1-C2-Si3-C4 177°; C2-Si3-C5-N6 166°; Si3-C5-N6-C7 -177°; C2-Si3-O8-C9 158°; Si3-O8-C9-C10 75°; hydrogen bond O17-H···N14 2.05 Å", "relative_energy_kj_per_mol": 2.3}
{"conformer": "4", "shape": "C1-C2-Si3-C4 51°; C2-Si3-C5-N6 -72°; Si3-C5-N6-C7 -178°; C2-Si3-O8-C9 -52°; Si3-O8-C9-C10 110°", "relative_energy_kj_per_mol": 2.6}
{"conformer": "5", "shape": "C1-C2-Si3-C4 69°; C2-Si3-C5-N6 -60°; Si3-C5-N6-C7 -179°; C2-Si3-O8-C9 -170°; Si3-O8-C9-C10 -47°", "relative_energy_kj_per_mol": 8.8}